# Reaction energies, computed (gas phase, 298.15 K, from a machine-learned potential, ±0.7 kcal/mol)

reaction: type, reaction enthalpy (kcal/mol)
CC(C)(C)c1cc(N)[nH]n1 + C -> CC(C)C + Cc1cc(N)[nH]n1: exchange of groups with methane, 4.0
CC(C)(C)c1cc(N)[nH]n1 + ClCl -> CC(C)(C)c1n[nH]c(N)c1Cl + Cl: chlorination of the aromatic ring, -27.8
CC(C)(C)c1cc(N)[nH]n1 + O[N+](=O)[O-] -> CC(C)(C)c1n[nH]c(N)c1[N+](=O)[O-] + O: nitration of the aromatic ring with nitric acid, -32.7
CC(C)(C)c1cc(N)[nH]n1 + ClCl -> CC(C)(CCl)c1cc(N)[nH]n1 + Cl: chlorination of a saturated carbon, -29.3
CC(C)(C)c1cc(S)[nH]n1 + O[N+](=O)[O-] -> CC(C)(C)c1n[nH]c(S)c1[N+](=O)[O-] + O: nitration of the aromatic ring with nitric acid, -26.5
CC(C)(C)c1cc(S)[nH]n1 + ClCl -> CC(C)(CCl)c1cc(S)[nH]n1 + Cl: chlorination of a saturated carbon, -29.1
CC(C)(C)c1cc(S)[nH]n1 + ClCl -> CC(C)(C)c1n[nH]c(S)c1Cl + Cl: chlorination of the aromatic ring, -26.2
CC(C)(C)c1cc(S)[nH]n1 + C -> CC + CC(C)c1cc(S)[nH]n1: exchange of groups with methane, 5.2
CC(C)(C)c1cc(S)[nH]n1 + C -> CC(C)C + Cc1cc(S)[nH]n1: exchange of groups with methane, 4.2